# Computed proton affinities of CC(C)c1cc2cccc(S(C)(=O)=O)c2[nH]1 (gas phase, 298.15 K, ±3 kJ/mol)

| ion formed | atom | proton affinity (kJ/mol) |
| --- | --- | --- |
| CC(C)c1cc2cccc(S(C)(=O)=[OH+])c2[nH]1 | O | 842 |